Calculated isomers (gas phase, 298.15 K, ±0.009 eV)

C6H6FNO2:

| isomer | relative enthalpy (eV) |
| --- | --- |
| O/N=C/c1cocc1CF | 0.000 |
| O/N=C\c1cocc1CF | 0.024 |

C7H14N2O:

| isomer | relative enthalpy (eV) |
| --- | --- |
| CC(=O)N/C=N/CC(C)C | 0.000 |
| CC(=O)N/C=N\CC(C)C | 0.137 |

C10H12F3N3:

| isomer | relative enthalpy (eV) |
| --- | --- |
| CN[C@@H]1c2ccnnc2CC[C@H]1C(F)(F)F | 0.000 |
| CN[C@@H]1c2ccnnc2CC[C@@H]1C(F)(F)F | 0.018 |

C5H6F3NO:

| isomer | relative enthalpy (eV) |
| --- | --- |
| FC(F)(F)[C@@H]1N[C@H]1[C@H]1CO1 | 0.000 |
| FC(F)(F)[C@@H]1N[C@H]1[C@@H]1CO1 | 0.021 |
| FC(F)(F)[C@@H]1N[C@@H]1[C@H]1CO1 | 0.133 |
| FC(F)(F)[C@@H]1N[C@@H]1[C@@H]1CO1 | 0.136 |